# Enthalpies of isomers, computed (isolated molecules, 298.15 K)

## C8H7ClO3 (±0.2 kcal/mol)

| isomer | enthalpy above the lowest of these (kcal/mol) |
| --- | --- |
| O=C(/C=C(/O)c1ccco1)CCl | 11.0 |
| O=C(/C=C(\O)c1ccco1)CCl | 0.0 |

## C12H19BrN2O3 (±0.8 kcal/mol)

| isomer | enthalpy above the lowest of these (kcal/mol) |
| --- | --- |
| Cc1c(O)c(N(C)C)c(Br)c(N(O)C(C)C)c1O | 70.1 |
| NC(=O)[C@H]1C[C@H]2CNCC[C@@H]2[C@H](C(=O)O)C[C@H]1Br | 0.0 |

## C8H12F3NO (±0.2 kcal/mol)

| isomer | enthalpy above the lowest of these (kcal/mol) |
| --- | --- |
| NC[C@H]1CCC(=O)[C@H](C(F)(F)F)C1 | 0.5 |
| NC[C@H]1CCC(=O)[C@@H](C(F)(F)F)C1 | 0.0 |

## C7H13FO2 (±0.2 kcal/mol)

| isomer | enthalpy above the lowest of these (kcal/mol) |
| --- | --- |
| CC[C@]1(CO)CO[C@@H](F)C1 | 0.2 |
| CC[C@]1(CO)CO[C@H](F)C1 | 0.0 |